**Conformers of CO[C@@H]1Cc2cc(O)ccc2[C@H]1C(C)=O, calculated (isolated molecules, atoms numbered as in the SMILES, hydrogens last, ±0.1 kcal/mol)**

{"conformer": "1", "shape": "C1-O2-C3-C4 -80°; C6-C7-O8-H23 0°; C11-C12-C13-C14 -79°", "delta_e_kcal_per_mol": 0.00}
{"conformer": "2", "shape": "C1-O2-C3-C4 -79°; C6-C7-O8-H23 -180°; C11-C12-C13-C14 -81°", "delta_e_kcal_per_mol": 0.02}
{"conformer": "3", "shape": "C1-O2-C3-C4 -69°; C6-C7-O8-H23 179°; C11-C12-C13-C14 -175°", "delta_e_kcal_per_mol": 0.30}
{"conformer": "4", "shape": "C1-O2-C3-C4 -166°; C6-C7-O8-H23 -180°; C11-C12-C13-C14 38°", "delta_e_kcal_per_mol": 0.67}
{"conformer": "5", "shape": "C1-O2-C3-C4 -167°; C6-C7-O8-H23 0°; C11-C12-C13-C14 31°", "delta_e_kcal_per_mol": 0.78}